Geometry and vibrations (calculated, isolated molecules, Å, at the energy minimum)

CP(C)[C@@H]1CC[C@H](C(=O)Nc2ccccc2OC(F)(F)F)C1, C15H19F3NO2P:

Vibrational wavenumbers, cm⁻¹: 9, 13, 27, 33, 45, 56, 75, 98, 102, 133, 141, 169, 196, 208, 214, 232, 243, 272, 280, 312, 322, 340, 358, 367, 408, 465, 478, 502, 522, 561, 574, 588, 637, 642, 652, 671, 684, 690, 728, 750, 753, 773, 787, 818, 824, 849, 870, 873, 888, 896, 912, 937, 944, 954, 965, 965, 976, 997, 1004, 1036, 1058, 1080, 1102, 1126, 1159, 1176, 1184, 1200, 1208, 1219, 1225, 1253, 1268, 1285, 1293, 1294, 1308, 1315, 1318, 1328, 1334, 1341, 1345, 1357, 1387, 1467, 1468, 1477, 1482, 1484, 1486, 1493, 1506, 1513, 1568, 1643, 1660, 1763, 2995, 3020, 3023, 3028, 3041, 3050, 3062, 3097, 3105, 3108, 3110, 3124, 3127, 3128, 3195, 3210, 3223, 3256, 3627
Zero-point energy: 852 kJ/mol
Entropy at 298.15 K (vibrations below 60 cm^-1 counted as 60): 649.0 J/(mol K)
Rotational constants (GHz): 0.392, 0.146, 0.118

41
CP(C)[C@@H]1CC[C@H](C(=O)Nc2ccccc2OC(F)(F)F)C1 C15H19F3NO2P
O 2.4275 0.3508 0.7097
H -1.1146 5.3592 -0.4997
H 1.7376 2.0632 2.3125
C -3.3518 2.3858 -1.1246
C 0.2147 0.6606 1.6222
H -2.6545 4.8605 0.2328
N 1.0241 -1.4480 0.7857
H 0.9914 2.8950 0.1408
P -1.6440 3.0664 -1.1175
C 3.0949 -2.2734 -0.2772
H 3.6150 -1.3666 -0.0214
F -2.3626 -3.6307 -0.2259
H -3.9036 2.8074 -1.9643
H 0.2432 4.0329 1.2692
H 0.0927 -1.7257 1.0441
F -1.1197 -4.4365 -1.7867
H -0.2018 0.0773 2.4451
H -1.7952 0.3798 0.7330
F -1.0820 -2.3329 -1.3729
C -1.1808 -3.5377 -0.8092
H 1.1780 -5.5221 -1.1632
C 3.0642 -4.4742 -1.2915
H -3.8848 2.6179 -0.2002
H -3.3201 1.3049 -1.2563
C 1.7521 -2.4085 0.0815
C 3.7318 -3.3007 -0.9639
H -1.8334 2.7168 1.2818
C -1.0863 2.4478 0.5252
C -2.0365 4.8037 -0.6655
O -0.2421 -3.7348 0.1420
C 1.3550 -0.1328 1.0101
C -0.8740 0.9263 0.5351
C 1.0946 -3.5903 -0.2721
H 0.1277 2.3151 3.0029
C 0.6722 2.0458 2.0970
H 4.7697 -3.1783 -1.2376
H -0.5095 0.6017 -0.4436
H 3.5731 -5.2687 -1.8162
C 0.2766 2.9884 0.9621
C 1.7295 -4.6231 -0.9337
H -2.5683 5.2777 -1.4898

CP(C)[C@@H]1CC[C@@H](C(C)(C)C)[C@@H]2CC[C@H]3CCC[C@@H]3N[C@@H]21, C19H36NP:

Vibrational wavenumbers, cm⁻¹: 42, 47, 55, 73, 84, 100, 117, 139, 172, 189, 194, 208, 212, 218, 229, 239, 254, 268, 281, 284, 293, 308, 325, 343, 358, 362, 370, 401, 410, 438, 459, 484, 493, 513, 538, 572, 621, 625, 690, 692, 728, 756, 768, 781, 792, 809, 826, 842, 869, 880, 893, 907, 914, 929, 934, 944, 948, 956, 963, 963, 973, 974, 994, 1019, 1023, 1034, 1045, 1056, 1064, 1086, 1100, 1116, 1121, 1127, 1138, 1155, 1163, 1193, 1198, 1207, 1214, 1232, 1244, 1254, 1260, 1264, 1278, 1280, 1288, 1299, 1313, 1319, 1323, 1327, 1329, 1333, 1340, 1344, 1349, 1360, 1362, 1372, 1388, 1392, 1398, 1400, 1404, 1406, 1416, 1430, 1432, 1465, 1470, 1475, 1482, 1484, 1490, 1490, 1491, 1493, 1496, 1497, 1502, 1508, 1509, 1518, 1519, 1522, 1538, 2881, 2973, 2983, 2992, 2994, 3000, 3013, 3016, 3019, 3023, 3026, 3028, 3029, 3033, 3038, 3039, 3046, 3058, 3066, 3073, 3088, 3089, 3091, 3096, 3097, 3101, 3104, 3107, 3110, 3110, 3116, 3121, 3127, 3130, 3161, 3486
Zero-point energy: 1380 kJ/mol
Entropy at 298.15 K (vibrations below 60 cm^-1 counted as 60): 642.6 J/(mol K)
Rotational constants (GHz): 0.308, 0.242, 0.155

57
CP(C)[C@@H]1CC[C@@H](C(C)(C)C)[C@@H]2CC[C@H]3CCC[C@@H]3N[C@@H]21 C19H36NP
H 2.6296 2.3242 4.1085
H -0.7094 2.4279 2.9371
C 0.5270 -1.0407 -3.8860
C 3.1323 -1.7696 -3.2297
H -4.8482 -2.7558 0.0730
H -2.2647 1.3203 -1.2025
H -3.2692 1.7021 0.1765
H 3.3837 -0.7322 -3.4590
H 0.7311 3.4904 1.1460
C 1.1354 0.6546 1.4326
H 0.4721 2.7207 4.1973
C 0.1708 0.9479 0.2534
H 1.8445 3.9443 2.4313
H 1.9393 0.2937 -1.7326
H -1.2223 2.4313 0.9439
H 3.8591 -2.1657 -2.5228
C 2.3651 -1.0025 -0.0836
C -4.2228 -2.3078 -0.6971
H 3.5116 1.5910 2.7778
H -0.4453 0.1863 -1.6288
C 2.5742 1.5629 3.3299
C 1.3548 1.8414 2.4376
C 0.1798 2.0248 3.4091
H -2.4209 -3.4975 -1.1829
H 3.0148 0.9756 0.4079
C -1.2371 1.3609 0.7373
H -2.0263 -1.1705 -1.8069
C -2.8921 -0.3889 -0.0367
P 1.4308 -1.9277 -2.5540
C -4.2550 -0.7599 -0.6154
N -0.6225 -1.3771 -0.2438
C 1.6053 3.1628 1.7079
H -4.3583 -0.3261 -1.6126
H 0.6321 -1.6019 -4.8144
C 0.1040 -0.2090 -0.7646
H 3.3608 -1.3005 -0.4178
C -1.9912 -1.4016 -0.7252
H -5.0811 -0.3861 -0.0121
H -1.4312 0.8676 1.6907
H -2.5548 -3.0449 0.5162
H 3.1104 -0.1727 1.7284
H 2.4919 0.5903 3.8194
H 3.2027 -2.3601 -4.1427
H -4.6025 -2.6561 -1.6562
H -2.8887 -0.6500 1.0291
H 1.9246 -1.8697 0.4160
H 2.4449 3.0856 1.0158
C -2.4489 1.0602 -0.1555
H 0.9148 -0.0311 -4.0380
H 0.6871 -0.1689 2.0029
H -0.1571 -2.2239 -0.5520
C -2.7400 -2.7065 -0.5047
H -0.0834 1.0776 3.8835
H -0.5346 -0.9827 -3.6511
C 1.4969 -0.5956 -1.2645
H 0.5907 1.7874 -0.3151
C 2.4855 0.1516 0.8992